**Bonds broken and formed, calculated (isolated molecules, 298.15 K, bond dissociation enthalpies in kJ/mol, from a machine-learned potential, ±2 kJ/mol)**

CC(=O)OC1OCOO1 + hydrogen sulfide, S -> CC(=O)S + OC1OCOO1
Broken: C-O in CC(=O)OC1OCOO1 425, S-H in hydrogen sulfide, S 380
Formed: C-S in CC(=O)S 310, O-H in OC1OCOO1 474
ΔH = 805 - 784 = 21 kJ/mol

CC(C)C1OCOO1 + methane, C -> CC(C)(C)C1OCOO1 + hydrogen, [H][H]
Broken: C-H in CC(C)C1OCOO1 407, C-H in methane, C 438
Formed: C-C in CC(C)(C)C1OCOO1 367, H-H in hydrogen, [H][H] 435
ΔH = 845 - 802 = 43 kJ/mol